Proton affinities, computed (gas phase, 298.15 K, ±2 kJ/mol)

CC(=O)Nc1cc(S(C)(=O)=O)no1

ion formed,atom,proton affinity (kJ/mol)
CC(=O)Nc1cc(S(C)(=O)=O)[nH+]o1,N,856.8
CC(=[OH+])Nc1cc(S(C)(=O)=O)no1,O,820.2
CC(=O)Nc1cc(S(C)(=O)=[OH+])no1,O,814.3

CC(=O)Nc1cc(S)on1

ion formed,atom,proton affinity (kJ/mol)
CC(=O)Nc1cc(S)o[nH+]1,N,907.4
CC(=[OH+])Nc1cc(S)on1,O,887.3
CC(=O)Nc1cc([SH2+])on1,S,738.0

CC(=O)Oc1cc(C(=O)O)on1

ion formed,atom,proton affinity (kJ/mol)
CC(=O)Oc1cc(C(=O)O)o[nH+]1,N,864.5
CC(=[OH+])Oc1cc(C(=O)O)on1,O,820.2
CC(=O)Oc1cc(C(O)=[OH+])on1,O,794.2
CC(=O)Oc1cc(C(=O)[OH2+])on1,O,706.7

CC(=O)Oc1cc(C(C)C)on1

ion formed,atom,proton affinity (kJ/mol)
CC(=O)Oc1cc(C(C)C)o[nH+]1,N,909.8
CC(=[OH+])Oc1cc(C(C)C)on1,O,856.3

CC(=O)Oc1cc(C=O)no1

ion formed,atom,proton affinity (kJ/mol)
CC(=O)Oc1cc(C=O)[nH+]o1,N,844.9
CC(=O)Oc1cc(C=[OH+])no1,O,790.3
CC(=[OH+])Oc1cc(C=O)no1,O,763.6

CC(=O)Oc1cc(F)no1

ion formed,atom,proton affinity (kJ/mol)
CC(=O)Oc1cc(F)[nH+]o1,N,840.6
CC(=[OH+])Oc1cc(F)no1,O,759.7

CC(=O)Oc1cc(P(C)C)no1

ion formed,atom,proton affinity (kJ/mol)
CC(=O)Oc1cc([PH+](C)C)no1,P,933.5
CC(=O)Oc1cc(P(C)C)[nH+]o1,N,901.8
CC(=[OH+])Oc1cc(P(C)C)no1,O,801.7

CC(=O)Oc1ccno1

ion formed,atom,proton affinity (kJ/mol)
CC(=O)Oc1cc[nH+]o1,N,868.7
CC(=[OH+])Oc1ccno1,O,782.4